Conformers (calculated, gas phase, atoms numbered as in the SMILES, hydrogens last, from a machine-learned potential, ±0.1 kcal/mol)

C#C[C@H]1CC[C@H](c2ccccc2)[C@@H](C(=O)O)C1

conformer: shape, relative energy (kcal/mol)
1: C5-C6-C7-C8 -60°; C6-C13-C14-O15 47°; C13-C14-O16-H31 -179°; C2 on C3 equatorial; C7 on C6 equatorial; C14 on C13 equatorial, 0.00
2: C5-C6-C7-C8 115°; C6-C13-C14-O15 -132°; C13-C14-O16-H31 179°; C2 on C3 equatorial; C7 on C6 equatorial; C14 on C13 equatorial, 0.62
3: C5-C6-C7-C8 121°; C6-C13-C14-O15 102°; C13-C14-O16-H31 9°; C2 on C3 equatorial; C7 on C6 equatorial; C14 on C13 equatorial, 4.06
4: C5-C6-C7-C8 -43°; C6-C13-C14-O15 37°; C13-C14-O16-H31 -177°, 6.33

C#C[C@H]1CC[C@@H](c2ccccc2)[C@@H](C(=O)O)C1

1: C5-C6-C7-C8 -155°; C6-C13-C14-O15 7°; C13-C14-O16-H31 -179°; C2 on C3 axial; C7 on C6 equatorial; C14 on C13 axial, 0.00
2: C5-C6-C7-C8 -109°; C6-C13-C14-O15 122°; C13-C14-O16-H31 178°; C2 on C3 equatorial; C7 on C6 axial; C14 on C13 equatorial, 0.29
3: C5-C6-C7-C8 -128°; C6-C13-C14-O15 -66°; C13-C14-O16-H31 -177°; C2 on C3 equatorial; C7 on C6 axial; C14 on C13 equatorial, 0.94
4: C5-C6-C7-C8 32°; C6-C13-C14-O15 76°; C13-C14-O16-H31 176°, 3.12
5: C5-C6-C7-C8 63°; C6-C13-C14-O15 115°; C13-C14-O16-H31 177°, 3.76

C=C[C@H]1C[C@H](C)CC[C@H]1C(C)=O

1: C1-C2-C3-C4 111°; C8-C9-C10-C11 -177°; C2 on C3 axial; C6 on C5 equatorial; C10 on C9 equatorial, 0.00
2: C1-C2-C3-C4 -128°; C8-C9-C10-C11 177°; C2 on C3 axial; C6 on C5 equatorial; C10 on C9 equatorial, 0.74
3: C1-C2-C3-C4 3°; C8-C9-C10-C11 15°; C2 on C3 axial; C6 on C5 equatorial; C10 on C9 equatorial, 2.01
4: C1-C2-C3-C4 123°; C8-C9-C10-C11 -88°; C2 on C3 equatorial; C6 on C5 axial; C10 on C9 axial, 2.05

C=C[C@H]1C[C@@H](C)CC[C@@H]1C(C)=O

1: C1-C2-C3-C4 126°; C8-C9-C10-C11 122°; C2 on C3 equatorial; C6 on C5 equatorial; C10 on C9 equatorial, 0.00
2: C1-C2-C3-C4 -7°; C8-C9-C10-C11 96°; C2 on C3 equatorial; C6 on C5 equatorial; C10 on C9 equatorial, 0.50
3: C1-C2-C3-C4 113°; C8-C9-C10-C11 -76°; C2 on C3 equatorial; C6 on C5 equatorial; C10 on C9 equatorial, 0.72
4: C1-C2-C3-C4 -113°; C8-C9-C10-C11 91°; C2 on C3 equatorial; C6 on C5 equatorial; C10 on C9 equatorial, 1.16
5: C1-C2-C3-C4 -2°; C8-C9-C10-C11 -73°; C2 on C3 equatorial; C6 on C5 equatorial; C10 on C9 equatorial, 2.02